Acidities (calculated, gas phase, 298.15 K, machine-learned potential, ±0.4 kcal/mol):

O=C(O)CC(F)C(F)F:

| ion formed | atom | deprotonation enthalpy (kcal/mol) |
| --- | --- | --- |
| O=C([O-])CC(F)C(F)F | O | 331.8 |
| O=C(O)[CH-]C(F)C(F)F | C | 349.7 |

COC(O)C[SiH3]:

| ion formed | atom | deprotonation enthalpy (kcal/mol) |
| --- | --- | --- |
| COC([O-])C[SiH3] | O | 359.8 |

CC(C)(Br)CN:

| ion formed | atom | deprotonation enthalpy (kcal/mol) |
| --- | --- | --- |
| CC(C)(Br)C[NH-] | N | 384.1 |